## Conformers (calculated, gas phase, atoms numbered as in the SMILES, hydrogens last, machine-learned potential, ±0.1 kcal/mol)

### Nc1ccc(C(=O)N[C@@H]2OCCC[C@H]2/C=N/c2ncc[nH]2)cc1

{"conformer": "1", "shape": "H24-N1-C2-C3 -24°; C4-C5-C6-O7 161°; C5-C6-N8-C9 173°; C6-N8-C9-O10 -145°; C13-C14-C15-N16 13°; N8 on C9 equatorial; C15 on C14 equatorial; hydrogen bond N21-H···O7 1.96 Å", "delta_e_kcal_per_mol": 0.00}
{"conformer": "2", "shape": "H24-N1-C2-C3 -26°; C4-C5-C6-O7 159°; C5-C6-N8-C9 178°; C6-N8-C9-O10 -95°; C13-C14-C15-N16 -123°; N8 on C9 equatorial; C15 on C14 equatorial", "delta_e_kcal_per_mol": 0.38}
{"conformer": "3", "shape": "H24-N1-C2-C3 -27°; C4-C5-C6-O7 -168°; C5-C6-N8-C9 175°; C6-N8-C9-O10 -146°; C13-C14-C15-N16 -122°; N8 on C9 equatorial; C15 on C14 equatorial", "delta_e_kcal_per_mol": 1.04}
{"conformer": "4", "shape": "H24-N1-C2-C3 -158°; C4-C5-C6-O7 156°; C5-C6-N8-C9 -171°; C6-N8-C9-O10 73°; C13-C14-C15-N16 14°; N8 on C9 equatorial; C15 on C14 equatorial", "delta_e_kcal_per_mol": 2.44}
{"conformer": "5", "shape": "H24-N1-C2-C3 -158°; C4-C5-C6-O7 -162°; C5-C6-N8-C9 171°; C6-N8-C9-O10 -160°; C13-C14-C15-N16 -10°; N8 on C9 axial; C15 on C14 axial", "delta_e_kcal_per_mol": 2.50}

### Nc1ccc(C(=O)N[C@@H]2OCCC[C@H]2/C=N\c2ncc[nH]2)cc1

{"conformer": "1", "shape": "H24-N1-C2-C3 158°; C4-C5-C6-O7 9°; C5-C6-N8-C9 179°; C6-N8-C9-O10 -87°; C13-C14-C15-N16 -133°; N8 on C9 equatorial; C15 on C14 equatorial; hydrogen bond N8-H···N18 2.07 Å", "delta_e_kcal_per_mol": 0.00}
{"conformer": "2", "shape": "H24-N1-C2-C3 -25°; C4-C5-C6-O7 15°; C5-C6-N8-C9 172°; C6-N8-C9-O10 -115°; C13-C14-C15-N16 -86°; N8 on C9 equatorial; C15 on C14 equatorial", "delta_e_kcal_per_mol": 4.01}
{"conformer": "3", "shape": "H24-N1-C2-C3 158°; C4-C5-C6-O7 162°; C5-C6-N8-C9 170°; C6-N8-C9-O10 -97°; C13-C14-C15-N16 -88°; N8 on C9 equatorial; C15 on C14 equatorial", "delta_e_kcal_per_mol": 4.01}
{"conformer": "4", "shape": "H24-N1-C2-C3 -27°; C4-C5-C6-O7 165°; C5-C6-N8-C9 -175°; C6-N8-C9-O10 -85°; C13-C14-C15-N16 -135°; hydrogen bond N8-H···N18 2.02 Å", "delta_e_kcal_per_mol": 5.09}
{"conformer": "5", "shape": "H24-N1-C2-C3 26°; C4-C5-C6-O7 157°; C5-C6-N8-C9 -173°; C6-N8-C9-O10 77°; C13-C14-C15-N16 45°; N8 on C9 equatorial; C15 on C14 equatorial", "delta_e_kcal_per_mol": 8.89}

### Nc1ccc(C(=O)O)c(/C=C/[C@@H]2CCN(C(F)F)N2)c1

{"conformer": "1", "shape": "H21-N1-C2-C3 -25°; C4-C5-C6-O7 -173°; C5-C6-O8-H25 -179°; C5-C9-C10-C11 -142°; C10-C11-C12-C13 -7°", "delta_e_kcal_per_mol": 0.00}
{"conformer": "2", "shape": "H21-N1-C2-C3 24°; C4-C5-C6-O7 172°; C5-C6-O8-H25 179°; C5-C9-C10-C11 137°; C10-C11-C12-C13 126°", "delta_e_kcal_per_mol": 0.25}
{"conformer": "3", "shape": "H21-N1-C2-C3 -24°; C4-C5-C6-O7 -171°; C5-C6-O8-H25 -179°; C5-C9-C10-C11 -143°; C10-C11-C12-C13 -126°", "delta_e_kcal_per_mol": 0.70}
{"conformer": "4", "shape": "H21-N1-C2-C3 24°; C4-C5-C6-O7 5°; C5-C6-O8-H25 179°; C5-C9-C10-C11 -139°; C10-C11-C12-C13 -6°", "delta_e_kcal_per_mol": 1.64}
{"conformer": "5", "shape": "H21-N1-C2-C3 24°; C4-C5-C6-O7 170°; C5-C6-O8-H25 179°; C5-C9-C10-C11 140°; C10-C11-C12-C13 128°", "delta_e_kcal_per_mol": 2.90}

### Nc1ccc(C(=O)O)c(/C=C\[C@@H]2CCN(C(F)F)N2)c1

{"conformer": "1", "shape": "H21-N1-C2-C3 25°; C4-C5-C6-O7 174°; C5-C6-O8-H25 180°; C5-C9-C10-C11 139°; C10-C11-C12-C13 -146°", "delta_e_kcal_per_mol": 0.00}
{"conformer": "2", "shape": "H21-N1-C2-C3 154°; C4-C5-C6-O7 7°; C5-C6-O8-H25 180°; C5-C9-C10-C11 -135°; C10-C11-C12-C13 163°", "delta_e_kcal_per_mol": 1.82}
{"conformer": "3", "shape": "H21-N1-C2-C3 160°; C4-C5-C6-O7 9°; C5-C6-O8-H25 177°; C5-C9-C10-C11 84°; C10-C11-C12-C13 32°", "delta_e_kcal_per_mol": 4.11}
{"conformer": "4", "shape": "H21-N1-C2-C3 24°; C4-C5-C6-O7 -161°; C5-C6-O8-H25 -178°; C5-C9-C10-C11 -73°; C10-C11-C12-C13 -38°", "delta_e_kcal_per_mol": 4.17}
{"conformer": "5", "shape": "H21-N1-C2-C3 159°; C4-C5-C6-O7 -179°; C5-C6-O8-H25 180°; C5-C9-C10-C11 -131°; C10-C11-C12-C13 -114°", "delta_e_kcal_per_mol": 5.18}

### Nc1ccc(C(F)F)cc1OC(F)(F)F

{"conformer": "1", "shape": "H16-N1-C2-C3 26°; C4-C5-C6-F7 -147°; C9-C10-O11-C12 78°; C10-O11-C12-F13 174°", "delta_e_kcal_per_mol": 0.00}
{"conformer": "2", "shape": "H16-N1-C2-C3 26°; C4-C5-C6-F7 -156°; C9-C10-O11-C12 -81°; C10-O11-C12-F13 63°", "delta_e_kcal_per_mol": 0.19}

### Nc1ccc(/C=N/O)c([N+](=O)[O-])c1

{"conformer": "1", "shape": "H14-N1-C2-C3 -158°; C4-C5-C6-N7 -18°; C6-N7-O8-H19 178°; C5-C9-N10-O11 149°", "delta_e_kcal_per_mol": 0.00}
{"conformer": "2", "shape": "H14-N1-C2-C3 -159°; C4-C5-C6-N7 153°; C6-N7-O8-H19 -179°; C5-C9-N10-O11 126°", "delta_e_kcal_per_mol": 2.64}